Computed length of the C#C bond by substituent (gas phase):

| substituent | molecule | length of the C#C bond (Å) |
| --- | --- | --- |
| cyano | N#CCC#CCF | 1.203 |
| nitro | O=[N+]([O-])CC#CCF | 1.204 |
| carboxy | O=C(O)CC#CCF | 1.204 |
| trifluoromethyl | FCC#CCC(F)(F)F | 1.204 |
| methoxycarbonyl | COC(=O)CC#CCF | 1.204 |
| ethynyl | C#CCC#CCF | 1.204 |
| fluoro | FCC#CCF | 1.204 |
| chloro | FCC#CCCl | 1.205 |
| bromo | FCC#CCBr | 1.205 |
| methylsulfonyl | CS(=O)(=O)CC#CCF | 1.205 |
| acetoxy | CC(=O)OCC#CCF | 1.205 |
| H | CC#CCF | 1.205 |
| formyl | O=CCC#CCF | 1.205 |
| vinyl | C=CCC#CCF | 1.205 |
| acetamido | CC(=O)NCC#CCF | 1.205 |
| acetyl | CC(=O)CC#CCF | 1.206 |
| mercapto | FCC#CCS | 1.206 |
| phenyl | FCC#CCc1ccccc1 | 1.206 |
| carbamoyl | NC(=O)CC#CCF | 1.206 |
| benzyl | FCC#CCCc1ccccc1 | 1.206 |
| hydroxy | OCC#CCF | 1.206 |
| methylthio | CSCC#CCF | 1.206 |
| methyl | CCC#CCF | 1.206 |
| cyclopropyl | FCC#CCC1CC1 | 1.206 |
| methoxy | COCC#CCF | 1.206 |
| isopropyl | CC(C)CC#CCF | 1.206 |
| hydroxymethyl | OCCC#CCF | 1.206 |
| ethyl | CCCC#CCF | 1.206 |
| tert-butyl | CC(C)(C)CC#CCF | 1.206 |
| aminomethyl | NCCC#CCF | 1.207 |
| amino | NCC#CCF | 1.207 |
| dimethylamino | CN(C)CC#CCF | 1.207 |